**Bond dissociation enthalpies (calculated, isolated molecules, 298.15 K, some bonds left out, from a machine-learned potential, ±0.5 kcal/mol)**

COOC(C)CCO

bond: radicals formed; bond dissociation enthalpy (kcal/mol)
O-H: COOC(C)CC[O] + [H]; 105.3
C-H: [CH2]C(CCO)OOC + [H]; 103.1
C-H: COOC(C)[CH]CO + [H]; 99.7
C-O: [CH2]CC(C)OOC + [OH]; 95.3
C-H: COOC(C)C[CH]O + [H]; 93.6
C-C: [CH2]C(C)OOC + [CH2]O; 88.7
C-O: CO[O] + C[CH]CCO; 71.2
C-O: [CH3] + CC(CCO)O[O]; 66.0
O-O: C[O] + CC([O])CCO; 39.0

CC1C(=O)OCC1[SiH3]

C-H: [CH2]C1C(=O)OCC1[SiH3] + [H]; 102.3
C-H: CC1C(=O)O[CH]C1[SiH3] + [H]; 96.9
C-H: CC1[C]([SiH3])COC1=O + [H]; 94.6
Si-H: CC1C(=O)OCC1[SiH2] + [H]; 92.5
C-H: C[C]1C(=O)OCC1[SiH3] + [H]; 89.8
C-C: [CH3] + O=C1[CH]C([SiH3])CO1; 84.0
C-Si: CC1[CH]COC1=O + [SiH3]; 83.7

CS(=O)(=O)C1NC(=O)C1C#N

C-C: CS(=O)(=O)C1[CH]C(=O)N1 + [C]#N; 115.2
N-H: CS(=O)(=O)C1[N]C(=O)C1C#N + [H]; 109.8
C-H: [CH2]S(=O)(=O)C1NC(=O)C1C#N + [H]; 105.1
C-H: CS(=O)(=O)[C]1NC(=O)C1C#N + [H]; 97.1
C-H: CS(=O)(=O)C1NC(=O)[C]1C#N + [H]; 94.5
C-S: [CH3] + N#CC1C(=O)NC1[S](=O)=O; 73.4
C-S: C[S](=O)=O + N#CC1[CH]NC1=O; 67.1

CSCOC(=O)NCC(F)(F)F

C-F: CSCOC(=O)NC[C](F)F + [F]; 127.9
N-H: CSCOC(=O)[N]CC(F)(F)F + [H]; 110.3
C-N: CSCO[C]=O + [NH]CC(F)(F)F; 102.4
C-O: CSC[O] + O=[C]NCC(F)(F)F; 98.0
C-N: CSCOC([NH])=O + [CH2]C(F)(F)F; 97.5
C-H: CS[CH]OC(=O)NCC(F)(F)F + [H]; 95.3
C-H: CSCOC(=O)N[CH]C(F)(F)F + [H]; 95.2
C-H: [CH2]SCOC(=O)NCC(F)(F)F + [H]; 94.7
C-C: [CH2]NC(=O)OCSC + F[C](F)F; 93.2
C-O: [CH2]SC + [O]C(=O)NCC(F)(F)F; 82.7
C-S: [CH3] + O=C(NCC(F)(F)F)OC[S]; 73.7
C-S: C[S] + [CH2]OC(=O)NCC(F)(F)F; 72.6

CC(=O)NCNC(=O)C(N)C(N)=O

N-H: CC(=O)NC[N]C(=O)C(N)C(N)=O + [H]; 116.4
N-H: CC(=O)NCNC(=O)C(N)C([NH])=O + [H]; 114.1
N-H: CC(=O)[N]CNC(=O)C(N)C(N)=O + [H]; 109.5
C-N: CC(=O)NC[NH] + NC(=O)C(N)[C]=O; 106.1
C-N: CC(=O)NCNC(=O)C(N)[C]=O + [NH2]; 105.7
N-H: CC(=O)NCNC(=O)C([NH])C(N)=O + [H]; 101.5
C-N: C[C]=O + [NH]CNC(=O)C(N)C(N)=O; 99.1
C-H: [CH2]C(=O)NCNC(=O)C(N)C(N)=O + [H]; 98.3
C-N: [CH2]NC(C)=O + [NH]C(=O)C(N)C(N)=O; 95.3
C-N: CC([NH])=O + [CH2]NC(=O)C(N)C(N)=O; 91.8
C-H: CC(=O)N[CH]NC(=O)C(N)C(N)=O + [H]; 91.0
C-C: [CH3] + NC(=O)C(N)C(=O)NCN[C]=O; 89.2
C-N: CC(=O)NCNC(=O)[CH]C(N)=O + [NH2]; 83.3
C-H: CC(=O)NCNC(=O)[C](N)C(N)=O + [H]; 78.2
C-C: CC(=O)NCNC(=O)[CH]N + N[C]=O; 77.8
C-C: CC(=O)NCN[C]=O + N[CH]C(N)=O; 76.2

ClCCCc1ccncc1

C-H: ClCCCc1[c]cncc1 + [H]; 112.9
C-H: ClCCCc1c[c]ncc1 + [H]; 107.3
C-C: [CH2]CCCl + [c]1ccncc1; 103.7
C-H: ClC[CH]Cc1ccncc1 + [H]; 98.8
C-H: Cl[CH]CCc1ccncc1 + [H]; 97.9
C-C: [CH2]Cl + [CH2]Cc1ccncc1; 89.9
C-H: ClCC[CH]c1ccncc1 + [H]; 89.9
C-Cl: [Cl] + [CH2]CCc1ccncc1; 85.8
C-C: [CH2]CCl + [CH2]c1ccncc1; 79.0

C#CCC(=O)OCCl

C-H: [C]#CCC(=O)OCCl + [H]; 133.9
C-C: [C]#C + [CH2]C(=O)OCCl; 118.0
C-H: C#CCC(=O)O[CH]Cl + [H]; 98.8
C-O: C#CC[C]=O + [O]CCl; 95.8
C-H: C#C[CH]C(=O)OCCl + [H]; 86.9
C-O: C#CCC([O])=O + [CH2]Cl; 86.0
C-Cl: C#CCC(=O)O[CH2] + [Cl]; 82.2
C-C: C#C[CH2] + O=[C]OCCl; 80.2

O=C1CC(O)C(=O)N1

O-H: [O]C1CC(=O)NC1=O + [H]; 109.2
C-H: O=C1[CH]C(O)C(=O)N1 + [H]; 97.5
C-O: O=C1[CH]CC(=O)N1 + [OH]; 88.6
C-H: O=C1C[C](O)C(=O)N1 + [H]; 84.0